**Computed bond dissociation enthalpies (gas phase, 298.15 K, some bonds left out, from a machine-learned potential, ±0.5 kcal/mol)**

CN1CCOC(Br)C1:

bond: radicals formed, bond dissociation enthalpy (kcal/mol)
- C-N: methyl radical ([CH3]) + BrC1C[N]CCO1, 81.2
- C-Br: CN1C[CH]OCC1 + bromine atom ([Br]), 70.3
- C-H: [CH2]N1CCOC(Br)C1 + hydrogen atom ([H]), 93.3
- C-H: CN1[CH]COC(Br)C1 + hydrogen atom ([H]), 92.8
- C-H: CN1C[CH]OC(Br)C1 + hydrogen atom ([H]), 99.0
- C-H: CN1CCO[C](Br)C1 + hydrogen atom ([H]), 97.8

[N-]=[N+]=NCC(=O)CS:

- C-N: [N]=[N+]=[N-] + [CH2]C(=O)CS, 64.2
- C-C: [CH2]N=[N+]=[N-] + O=[C]CS, 73.7
- C-C: [N-]=[N+]=NC[C]=O + [CH2]S, 77.0
- C-S: [CH2]C(=O)CN=[N+]=[N-] + sulfanyl radical ([SH]), 68.2
- C-H: [N-]=[N+]=N[CH]C(=O)CS + hydrogen atom ([H]), 80.1
- C-H: [N-]=[N+]=NCC(=O)[CH]S + hydrogen atom ([H]), 81.0
- S-H: [N-]=[N+]=NCC(=O)C[S] + hydrogen atom ([H]), 88.1